Electron affinities of radicals, computed (isolated molecules, 298.15 K, ±2 kJ/mol)

radical,anion,electron affinity (kJ/mol)
CC(=O)OC(C)CCC[O],CC(=O)OC(C)CCC[O-],194.4
[CH2]C(=O)OC(C)CCCO,[CH2-]C(=O)OC(C)CCCO,201.7